Bonds broken and formed, computed (isolated molecules, 298.15 K, bond dissociation enthalpies in kJ/mol, ±2 kJ/mol)

COCNC(=O)C(C)CN + [H][H] → CCCN + COCNC=O
Broken: C-C in COCNC(=O)C(C)CN 372.9, H-H in [H][H] 435.4
Formed: C-H in CCCN 414.7, C-H in COCNC=O 386.6
ΔH = 808.3 - 801.3 = 7.0 kJ/mol